## Bonds broken and formed, computed (gas phase, 298.15 K, bond dissociation enthalpies in kcal/mol, ±0.5 kcal/mol)

O=C(CCl)NCCl + OO → OCCl + O=C(O)NCCl; broken C-C in O=C(CCl)NCCl 86.3, O-O in OO 50.1; formed C-O in OCCl 94.6, C-O in O=C(O)NCCl 110.6; ΔH 136.4 - 205.2 = -68.8 kcal/mol